# Calculated conformers (isolated molecules, atoms numbered as in the SMILES, hydrogens last, ±0.1 kcal/mol)

## F[C@]12NCNC[C@H]1CC[C@H]1CN(COc3ccccc3)CO[C@H]1N2

conformer	shape	relative energy (kcal/mol)
1	C11-N12-C13-O14 -63°; N12-C13-O14-C15 176°; C13-O14-C15-C16 -176°	0.00
2	C11-N12-C13-O14 64°; N12-C13-O14-C15 70°; C13-O14-C15-C16 180°	0.54
3	C11-N12-C13-O14 68°; N12-C13-O14-C15 70°; C13-O14-C15-C16 180°	1.25
4	C11-N12-C13-O14 -57°; N12-C13-O14-C15 -74°; C13-O14-C15-C16 -51°	1.29
5	C11-N12-C13-O14 -65°; N12-C13-O14-C15 -176°; C13-O14-C15-C16 175°	3.23

## F[C@]12NCNC[C@H]1CC[C@H]1CN(COc3ccccc3)CO[C@@H]1N2

conformer	shape	relative energy (kcal/mol)
1	C11-N12-C13-O14 64°; N12-C13-O14-C15 -179°; C13-O14-C15-C16 0°; F1 on C2 axial; N24 on C2 equatorial; C8 on C7 axial; C9 on C10 equatorial; C13 on N12 equatorial; N24 on C23 equatorial	0.00
2	C11-N12-C13-O14 -173°; N12-C13-O14-C15 78°; C13-O14-C15-C16 -11°; F1 on C2 axial; N24 on C2 equatorial; C8 on C7 axial; C9 on C10 equatorial; C13 on N12 equatorial; N24 on C23 equatorial	1.77
3	C11-N12-C13-O14 -171°; N12-C13-O14-C15 75°; C13-O14-C15-C16 173°; F1 on C2 axial; N24 on C2 equatorial; C8 on C7 axial; C9 on C10 equatorial; C13 on N12 equatorial; N24 on C23 equatorial	1.77
4	C11-N12-C13-O14 -169°; N12-C13-O14-C15 -176°; C13-O14-C15-C16 -5°; F1 on C2 axial; N24 on C2 equatorial; C8 on C7 axial; C9 on C10 equatorial; C13 on N12 equatorial; N24 on C23 equatorial	3.25
5	C11-N12-C13-O14 -70°; N12-C13-O14-C15 175°; C13-O14-C15-C16 8°; F1 on C2 axial; N24 on C2 equatorial; C8 on C7 axial; C9 on C10 equatorial; C13 on N12 equatorial; N24 on C23 equatorial	3.27